Electron affinities of radicals, computed (gas phase, 298.15 K, from a machine-learned potential, ±3 kJ/mol)

radical: anion; electron affinity (kJ/mol)
[CH2]C(=O)Nc1ccc2ccc(C(=O)OC)nc2c1: [CH2-]C(=O)Nc1ccc2ccc(C(=O)OC)nc2c1; 221
COC(=O)c1ccc2ccc([NH])cc2n1: COC(=O)c1ccc2ccc([NH-])cc2n1; 221
[CH2]C(=O)Nc1ccc2ccc(C(=O)OC)cc2n1: [CH2-]C(=O)Nc1ccc2ccc(C(=O)OC)cc2n1; 227
[CH2]C(=O)Oc1ccc2ccc(C(=O)OC)cc2n1: [CH2-]C(=O)Oc1ccc2ccc(C(=O)OC)cc2n1; 245
[CH2]S(=O)(=O)c1ccc2ccc(C(=O)OC)nc2c1: [CH2-]S(=O)(=O)c1ccc2ccc(C(=O)OC)nc2c1; 256
COC(=O)c1ccc2ccc([N]C(C)=O)cc2n1: COC(=O)c1ccc2ccc([N-]C(C)=O)cc2n1; 291
COC(=O)c1ccc2ccc([N]C(C)=O)nc2c1: COC(=O)c1ccc2ccc([N-]C(C)=O)nc2c1; 312